Proton affinities of CCOS(C)(=O)=O, calculated (gas phase, 298.15 K, from a machine-learned potential, ±0.4 kcal/mol)

ion formed: atom | proton affinity (kcal/mol)
CCOS(C)(=O)=[OH+]: O | 191.6
CC[OH+]S(C)(=O)=O: O | 177.1